Conformers of C[C@H]1C[C@@H](N)C[C@H](/C=C\C(C)(C)C)[C@@H]1Br, computed (isolated molecules, atoms numbered as in the SMILES, hydrogens last, machine-learned potential, ±0.4 kJ/mol):

conformer	shape	energy above the lowest (kJ/mol)
1	C3-C4-N5-H23 -62°; C6-C7-C8-C9 102°; C8-C9-C10-C11 -55°; C1 on C2 equatorial; N5 on C4 equatorial; C8 on C7 axial; Br15 on C14 equatorial	0.0
2	C3-C4-N5-H23 59°; C6-C7-C8-C9 103°; C8-C9-C10-C11 -55°; C1 on C2 equatorial; N5 on C4 equatorial; C8 on C7 axial; Br15 on C14 equatorial	1.8
3	C3-C4-N5-H23 -61°; C6-C7-C8-C9 83°; C8-C9-C10-C11 136°; C1 on C2 equatorial; N5 on C4 equatorial; C8 on C7 axial; Br15 on C14 equatorial	2.1
4	C3-C4-N5-H23 176°; C6-C7-C8-C9 117°; C8-C9-C10-C11 63°	17.4
5	C3-C4-N5-H23 -54°; C6-C7-C8-C9 142°; C8-C9-C10-C11 -9°	19.3